Torsional profiles of C#CCc1ccco1, computed (gas phase, the rest relaxed at each angle, atoms numbered as in the SMILES, hydrogens last, ±0.1 kcal/mol)

C2-C3-C4-C5 angle (degrees): torsional energy (kcal/mol)
-150: 1.8
-120: 0.9
-90: 1.2
-60: 1.7
-30: 0.7
0: 0.0
30: 0.7
60: 1.7
90: 1.2
120: 0.9
150: 1.8
180: 2.9